Computed reaction thermochemistry (isolated molecules, 298.15 K, machine-learned potential, ±3 kJ/mol)

{"reaction": "C=CCC(=O)c1cccc(SC)c1 + CO (methanol) → C=CCC(O)(OC)c1cccc(SC)c1", "type": "addition of methanol to the carbonyl group", "reaction_enthalpy_kj_per_mol": -39.6, "gibbs_energy_of_reaction_kj_per_mol": 16.9}